Geometry and vibrations, computed (isolated molecules, Å, at the energy minimum)

SC1CCN(S)CC1, C5H11NS2

19
C5H11NS2
S 2.66 1.65 0.36
C 1.30 0.45 0.27
C 0.13 0.82 1.16
C -0.98 -0.22 1.07
N -1.41 -0.38 -0.32
S -2.80 -1.33 -0.48
C -0.31 -0.81 -1.18
C 0.82 0.21 -1.15
H 1.96 2.69 -0.13
H 1.76 -0.47 0.65
H -0.27 1.79 0.85
H 0.46 0.92 2.20
H -1.84 0.08 1.66
H -0.62 -1.18 1.47
H -2.34 -2.52 -0.03
H -0.70 -0.93 -2.19
H 0.07 -1.79 -0.85
H 1.64 -0.13 -1.78
H 0.45 1.15 -1.57

Frequencies (harmonic, cm-1): 82, 189, 210, 216, 250, 293, 313, 356, 390, 427, 479, 504, 708, 736, 822, 886, 920, 943, 962, 1000, 1004, 1048, 1072, 1134, 1150, 1172, 1203, 1271, 1276, 1299, 1321, 1329, 1371, 1378, 1384, 1408, 1476, 1490, 1496, 1508, 2541, 2694, 2931, 2934, 3030, 3042, 3047, 3101, 3104, 3107, 3109
Zero-point energy: 413 kJ/mol
Entropy at 298.15 K (vibrations below 60 cm^-1 counted as 60): 383.2 J/(mol K)
Rotational constants (GHz): 4.420, 0.669, 0.606

COC(=O)[C@H](C)CC=O, C6H10O3

19
C6H10O3
C 1.26 -1.53 2.23
O 0.83 -0.34 1.56
C 0.17 -0.56 0.42
O -0.07 -1.65 -0.02
C -0.29 0.74 -0.20
C -1.59 1.18 0.47
C -0.48 0.55 -1.70
C 0.80 0.24 -2.42
O 1.88 0.20 -1.89
H 1.93 -2.10 1.59
H 0.41 -2.15 2.49
H 1.78 -1.20 3.12
H 0.49 1.48 -0.02
H -1.92 2.13 0.06
H -1.44 1.31 1.54
H -2.37 0.45 0.32
H -1.19 -0.25 -1.90
H -0.90 1.46 -2.15
H 0.70 0.04 -3.50

Frequencies (harmonic, cm-1): 38, 81, 118, 149, 163, 171, 218, 241, 279, 331, 355, 464, 614, 712, 753, 771, 857, 892, 971, 1004, 1033, 1093, 1116, 1174, 1186, 1213, 1228, 1267, 1308, 1381, 1409, 1417, 1421, 1446, 1480, 1497, 1506, 1508, 1515, 1780, 1792, 2938, 3035, 3042, 3066, 3078, 3093, 3121, 3133, 3148, 3180
Zero-point energy: 411 kJ/mol
Entropy at 298.15 K (vibrations below 60 cm^-1 counted as 60): 416.2 J/(mol K)
Rotational constants (GHz): 2.219, 1.281, 0.981

OCC1C=CC=CC=C1, C8H10O

19
C8H10O
O 0.08 -2.46 -1.25
C 0.25 -1.73 -0.05
C -0.91 -0.77 0.20
C -0.72 0.01 1.48
C 0.26 0.90 1.68
C 1.20 1.40 0.71
C 1.00 1.49 -0.63
C -0.21 1.12 -1.33
C -1.11 0.19 -0.94
H 0.11 -1.83 -1.97
H 1.20 -1.19 -0.05
H 0.29 -2.47 0.75
H -1.81 -1.38 0.29
H -1.41 -0.19 2.29
H 0.36 1.32 2.68
H 2.12 1.83 1.10
H 1.76 1.99 -1.22
H -0.43 1.67 -2.23
H -2.03 0.10 -1.51

Frequencies (harmonic, cm-1): 86, 157, 186, 275, 315, 342, 378, 406, 481, 489, 636, 710, 766, 789, 808, 844, 912, 937, 962, 981, 992, 1000, 1012, 1079, 1089, 1110, 1200, 1236, 1242, 1254, 1324, 1376, 1395, 1400, 1418, 1443, 1482, 1512, 1597, 1663, 1670, 3051, 3074, 3114, 3148, 3152, 3161, 3172, 3174, 3182, 3823
Zero-point energy: 425 kJ/mol
Entropy at 298.15 K (vibrations below 60 cm^-1 counted as 60): 367.5 J/(mol K)
Rotational constants (GHz): 2.455, 1.481, 1.245

C=C[C@H](OC/C=C/B(O)O)C(C)C, C9H17BO3

30
C9H17BO3
C 0.88 2.11 -1.63
C -0.31 1.50 -1.67
C -0.80 0.57 -0.61
O -0.98 -0.74 -1.16
C 0.24 -1.41 -1.45
C 0.97 -1.80 -0.20
C 2.26 -1.53 0.04
B 3.02 -1.96 1.33
O 4.33 -1.62 1.44
O 2.45 -2.64 2.37
C -2.15 0.98 -0.02
C -2.61 -0.01 1.04
C -2.07 2.39 0.57
H 1.55 1.95 -0.80
H 1.20 2.77 -2.42
H -0.98 1.65 -2.51
H -0.06 0.52 0.20
H -0.05 -2.30 -2.01
H 0.88 -0.79 -2.08
H 0.36 -2.33 0.53
H 2.80 -0.98 -0.72
H 4.71 -1.92 2.27
H 1.53 -2.85 2.23
H -2.87 0.98 -0.84
H -3.57 0.29 1.45
H -1.88 -0.05 1.86
H -2.70 -1.01 0.62
H -1.80 3.13 -0.18
H -3.02 2.67 1.01
H -1.31 2.43 1.36

Frequencies (harmonic, cm-1): 18, 22, 39, 65, 87, 100, 118, 157, 190, 217, 239, 258, 290, 326, 344, 373, 413, 422, 451, 478, 500, 518, 532, 592, 661, 696, 805, 835, 862, 912, 934, 950, 966, 992, 997, 1010, 1017, 1022, 1030, 1038, 1085, 1121, 1132, 1175, 1200, 1214, 1245, 1294, 1305, 1320, 1324, 1345, 1360, 1382, 1392, 1399, 1403, 1422, 1432, 1464, 1495, 1496, 1497, 1509, 1521, 1690, 1695, 2986, 3025, 3028, 3029, 3034, 3086, 3098, 3105, 3105, 3124, 3132, 3136, 3137, 3149, 3232, 3856, 3891
Zero-point energy: 673 kJ/mol
Entropy at 298.15 K (vibrations below 60 cm^-1 counted as 60): 525.5 J/(mol K)
Rotational constants (GHz): 1.093, 0.366, 0.340

C=C[C@H](OC/C=C\B(O)O)C(C)C, C9H17BO3

30
C9H17BO3
C -2.03 -1.59 2.08
C -1.07 -0.67 2.05
C -0.58 -0.01 0.80
O 0.81 -0.33 0.62
C 1.03 -1.69 0.22
C 0.64 -1.95 -1.21
C 1.23 -1.38 -2.27
B 2.44 -0.37 -2.23
O 2.77 0.39 -1.16
O 3.19 -0.28 -3.37
C -0.69 1.51 0.83
C -0.30 2.12 -0.50
C -2.11 1.93 1.20
H -2.36 -2.04 3.01
H -2.52 -1.91 1.17
H -0.58 -0.36 2.97
H -1.14 -0.39 -0.06
H 0.49 -2.36 0.89
H 2.10 -1.85 0.36
H -0.16 -2.66 -1.37
H 0.87 -1.67 -3.25
H 2.13 0.33 -0.44
H 3.90 0.36 -3.26
H -0.00 1.86 1.61
H 0.72 1.89 -0.79
H -0.97 1.76 -1.29
H -0.40 3.21 -0.46
H -2.83 1.53 0.48
H -2.40 1.58 2.19
H -2.19 3.02 1.18

Frequencies (harmonic, cm-1): 18, 43, 52, 84, 100, 117, 163, 198, 205, 222, 248, 257, 304, 329, 356, 402, 414, 430, 452, 462, 517, 587, 640, 684, 702, 760, 812, 854, 862, 909, 934, 938, 950, 965, 992, 996, 1023, 1025, 1037, 1070, 1090, 1120, 1145, 1175, 1200, 1210, 1226, 1294, 1306, 1324, 1332, 1339, 1355, 1394, 1403, 1410, 1427, 1432, 1450, 1464, 1493, 1499, 1512, 1512, 1520, 1666, 1692, 2995, 3029, 3032, 3038, 3057, 3102, 3108, 3108, 3128, 3134, 3138, 3149, 3152, 3155, 3233, 3636, 3856
Zero-point energy: 677 kJ/mol
Entropy at 298.15 K (vibrations below 60 cm^-1 counted as 60): 509.7 J/(mol K)
Rotational constants (GHz): 1.246, 0.466, 0.383

COCc1ccnc(O)c1, C7H9NO2

19
C7H9NO2
C -0.74 2.37 1.13
O -1.40 2.02 -0.06
C -0.55 1.37 -0.97
C -0.14 -0.01 -0.52
C -1.08 -0.87 0.05
C -0.67 -2.14 0.43
N 0.58 -2.60 0.26
C 1.45 -1.77 -0.29
O 2.71 -2.22 -0.46
C 1.15 -0.47 -0.70
H -1.45 2.90 1.75
H 0.12 3.02 0.92
H -0.38 1.49 1.67
H -1.10 1.30 -1.91
H 0.35 1.97 -1.16
H -2.10 -0.55 0.22
H -1.37 -2.83 0.88
H 2.72 -3.12 -0.11
H 1.93 0.15 -1.12

Frequencies (harmonic, cm-1): 30, 94, 151, 212, 230, 238, 338, 426, 449, 461, 514, 568, 578, 675, 759, 792, 845, 883, 944, 970, 990, 1007, 1041, 1117, 1150, 1174, 1187, 1220, 1230, 1281, 1315, 1338, 1358, 1399, 1477, 1488, 1496, 1501, 1517, 1526, 1626, 1670, 3001, 3004, 3065, 3090, 3146, 3184, 3202, 3214, 3789
Zero-point energy: 406 kJ/mol
Entropy at 298.15 K (vibrations below 60 cm^-1 counted as 60): 393.8 J/(mol K)
Rotational constants (GHz): 2.893, 0.810, 0.712